Bond lengths and angles (calculated, gas phase, atoms numbered as in the SMILES, hydrogens last)

**C#C[C@]1(Cl)C[C@@]2(C(=O)Oc3nnn[nH]3)OC[C@H]2O1**

bond,length (Å)
C1#C2,1.203
C2-C3,1.455
C3-Cl4,1.820
C3-C5,1.537
C5-C6,1.510
C6-C7,1.510
C7=O8,1.199
C7-O9,1.361
O9-C10,1.350
C10:N11,1.304
N11:N12,1.362
N12:N13,1.288
N13:N14,1.348
C6-O15,1.427
O15-C16,1.453
C16-C17,1.533
C17-O18,1.412
O18-C3,1.400
C17-C6,1.549
N14:C10,1.338

angle,value (degrees)
C1-C2-C3,178.0
C2-C3-Cl4,107.0
C2-C3-C5,114.0
C2-C3-O18,109.3
Cl4-C3-C5,109.8
Cl4-C3-O18,110.4
C5-C3-O18,106.3
C3-C5-C6,103.1
C5-C6-C7,114.2
C5-C6-O15,115.0
C5-C6-C17,105.0
C7-C6-O15,112.7
C7-C6-C17,116.4
O15-C6-C17,91.5

**C(=N/c1cc2nc3c(nc2cn1)CCO3)/[C@H]1CCS1**

bond,length (Å)
C1=N2,1.275
N2-C3,1.404
C3:C4,1.382
C4:C5,1.400
C5:N6,1.378
N6:C7,1.291
C7:C8,1.435
C8:N9,1.293
N9:C10,1.377
C10:C11,1.406
C11:N12,1.317
C8-C13,1.497
C13-C14,1.536
C14-O15,1.452
C1-C16,1.493
C16-C17,1.543
C17-C18,1.537
C18-S19,1.837
N12:C3,1.356
S19-C16,1.840
C10:C5,1.413
O15-C7,1.340

angle,value (degrees)
N2-C1-C16,128.2
C1-N2-C3,119.8
N2-C3-C4,118.6
N2-C3-N12,117.6
C4-C3-N12,123.7
C3-C4-C5,118.8
C4-C5-N6,120.0
C4-C5-C10,117.9
N6-C5-C10,122.1
C5-N6-C7,112.9
N6-C7-C8,125.6
N6-C7-O15,122.5
C8-C7-O15,111.9
C7-C8-N9,122.7